A relaxed molecule: calculated positions (Å); atoms in the order of the SMILES, hydrogens last

26
C9H13NO3
C 0.690 -2.925 -0.988
O 0.827 -1.925 0.035
C -0.295 -1.614 0.659
O -1.379 -2.093 0.440
C -0.091 -0.540 1.736
O -1.323 -0.278 2.343
C 0.862 -1.075 2.737
N 1.618 -1.477 3.514
C 0.480 0.752 1.135
C -0.377 1.310 0.019
C 0.040 2.662 -0.596
C -0.447 2.137 -1.963
C -0.297 0.704 -1.406
H 0.025 -2.564 -1.768
H 1.690 -3.082 -1.372
H 0.289 -3.840 -0.560
H -1.942 -0.941 2.004
H 0.539 1.470 1.955
H 1.495 0.562 0.783
H -1.418 1.360 0.341
H 1.126 2.771 -0.584
H -0.414 3.566 -0.195
H 0.130 2.402 -2.846
H -1.493 2.385 -2.129
H -1.039 -0.040 -1.692
H 0.703 0.314 -1.599

Bonds of each atom but hydrogen, with their lengths:
C1: O2 1.437, H14 1.087, H15 1.083, H16 1.087
O2: C1 1.437, C3 1.321
C3: O2 1.321, O4 1.205, C5 1.535
O4: C3 1.205
C5: C3 1.535, O6 1.398, C7 1.482, C9 1.535
O6: C5 1.398, H17 0.968
C7: C5 1.482, N8 1.156
N8: C7 1.156
C9: C5 1.535, C10 1.514, H18 1.092, H19 1.091
C10: C9 1.514, C11 1.543, C13 1.551, H20 1.091
C11: C10 1.543, C12 1.543, H21 1.092, H22 1.088
C12: C11 1.543, C13 1.545, H23 1.088, H24 1.088
C13: C10 1.551, C12 1.545, H25 1.089, H26 1.091

Double bond: C3=O4
Triple bond: C7#N8

SMILES: COC(=O)[C@@](O)(C#N)CC1CCC1